**Computed bond lengths and angles (isolated molecules, atoms numbered as in the SMILES, hydrogens last)**

CN(C)/C=C/C=C/C=C/CCl

bond	length (Å)
C1-N2	1.450
N2-C3	1.444
N2-C4	1.375
C4=C5	1.352
C5-C6	1.441
C6=C7	1.349
C7-C8	1.444
C8=C9	1.342
C9-C10	1.482
C10-Cl11	1.805
C1-H12	1.088
C1-H13	1.088
C1-H14	1.096
C3-H15	1.088
C3-H16	1.097
C3-H17	1.087
C4-H18	1.084
C5-H19	1.082
C6-H20	1.087
C7-H21	1.085
C8-H22	1.086
C9-H23	1.084
C10-H24	1.086
C10-H25	1.086

angle	value (degrees)
C1-N2-C3	114.5
C1-N2-C4	116.0
C3-N2-C4	117.3
N2-C4-C5	127.3
C4-C5-C6	121.4
C5-C6-C7	124.8
C6-C7-C8	123.3
C7-C8-C9	124.2
C8-C9-C10	122.9
C9-C10-Cl11	111.1

CN(C)/C=C/C=C/C=C\CCl

bond	length (Å)
C1-N2	1.444
N2-C3	1.449
N2-C4	1.374
C4=C5	1.352
C5-C6	1.440
C6=C7	1.351
C7-C8	1.445
C8=C9	1.346
C9-C10	1.484
C10-Cl11	1.805
C1-H12	1.087
C1-H13	1.088
C1-H14	1.097
C3-H15	1.088
C3-H16	1.096
C3-H17	1.088
C4-H18	1.084
C5-H19	1.082
C6-H20	1.087
C7-H21	1.083
C8-H22	1.085
C9-H23	1.082
C10-H24	1.086
C10-H25	1.083

angle	value (degrees)
C1-N2-C3	114.7
C1-N2-C4	117.5
C3-N2-C4	116.4
N2-C4-C5	127.2
C4-C5-C6	121.4
C5-C6-C7	124.8
C6-C7-C8	122.4
C7-C8-C9	127.1
C8-C9-C10	125.1
C9-C10-Cl11	110.9